# Electron affinities of radicals, computed (isolated molecules, 298.15 K, machine-learned potential, ±2 kJ/mol)

{"radical": "[CH2]C(=O)Nc1nccc(C=O)n1", "anion": "[CH2-]C(=O)Nc1nccc(C=O)n1", "electron_affinity_kj_per_mol": 213.9}
{"radical": "CC(=O)[N]c1nccc(C=O)n1", "anion": "CC(=O)[N-]c1nccc(C=O)n1", "electron_affinity_kj_per_mol": 324.8}
{"radical": "[S]C#Cc1c(Cl)ncn1CCn1cnnn1", "anion": "[S-]C#Cc1c(Cl)ncn1CCn1cnnn1", "electron_affinity_kj_per_mol": 325.2}
{"radical": "CN(C)CCCOP([O])(=O)O", "anion": "CN(C)CCCOP(=O)([O-])O", "electron_affinity_kj_per_mol": 352.3}